Calculated conformers (isolated molecules, atoms numbered as in the SMILES, hydrogens last, machine-learned potential, ±0.4 kJ/mol)

CC(=O)NC/C=C\C(=O)C[N+](=O)[O-]:

conformer,shape,energy above the lowest (kJ/mol)
1,C1-C2-N4-C5 175°; C2-N4-C5-C6 -71°; N4-C5-C6-C7 -77°; C6-C7-C8-O9 17°; C7-C8-C10-N11 26°,0.00
2,C1-C2-N4-C5 175°; C2-N4-C5-C6 -71°; N4-C5-C6-C7 -71°; C6-C7-C8-O9 7°; C7-C8-C10-N11 -27°,1.08
3,C1-C2-N4-C5 -174°; C2-N4-C5-C6 70°; N4-C5-C6-C7 71°; C6-C7-C8-O9 -7°; C7-C8-C10-N11 37°,1.16
4,C1-C2-N4-C5 174°; C2-N4-C5-C6 -69°; N4-C5-C6-C7 -70°; C6-C7-C8-O9 6°; C7-C8-C10-N11 -38°,1.21
5,C1-C2-N4-C5 -178°; C2-N4-C5-C6 72°; N4-C5-C6-C7 -103°; C6-C7-C8-O9 -52°; C7-C8-C10-N11 86°,4.43

C=C[C@@H](OC(C)=O)c1ccc(N)cc1:

conformer,shape,energy above the lowest (kJ/mol)
1,C1-C2-C3-O4 0°; C2-C3-O4-C5 -152°; C3-O4-C5-C6 -175°; C2-C3-C8-C9 138°; C10-C11-N12-H24 27°,0.00
2,C1-C2-C3-O4 -1°; C2-C3-O4-C5 -154°; C3-O4-C5-C6 -176°; C2-C3-C8-C9 136°; C10-C11-N12-H24 -26°,0.10
3,C1-C2-C3-O4 -134°; C2-C3-O4-C5 -155°; C3-O4-C5-C6 -176°; C2-C3-C8-C9 113°; C10-C11-N12-H24 -157°,1.96
4,C1-C2-C3-O4 122°; C2-C3-O4-C5 -157°; C3-O4-C5-C6 -176°; C2-C3-C8-C9 -61°; C10-C11-N12-H24 -27°,3.27
5,C1-C2-C3-O4 114°; C2-C3-O4-C5 -86°; C3-O4-C5-C6 176°; C2-C3-C8-C9 95°; C10-C11-N12-H24 156°,4.05

O/C=C\OCc1cccs1:

conformer,shape,energy above the lowest (kJ/mol)
1,H11-O1-C2-C3 -2°; C2-C3-O4-C5 121°; C3-O4-C5-C6 -71°; O4-C5-C6-C7 102°,0.00
2,H11-O1-C2-C3 0°; C2-C3-O4-C5 145°; C3-O4-C5-C6 65°; O4-C5-C6-C7 -120°,0.11
3,H11-O1-C2-C3 0°; C2-C3-O4-C5 -144°; C3-O4-C5-C6 -178°; O4-C5-C6-C7 106°,3.24
4,H11-O1-C2-C3 0°; C2-C3-O4-C5 142°; C3-O4-C5-C6 65°; O4-C5-C6-C7 58°,3.28
5,H11-O1-C2-C3 177°; C2-C3-O4-C5 38°; C3-O4-C5-C6 59°; O4-C5-C6-C7 -118°,18.09

CP(C)c1onc2ccc3c([Si](C)(C)C)cc(O)c(CCO)c3c12:

conformer,shape,energy above the lowest (kJ/mol)
1,C1-P2-C4-O5 65°; C10-C11-Si12-C13 175°; C16-C17-O18-H43 157°; C17-C19-C20-C21 75°; C19-C20-C21-O22 -81°; hydrogen bond O18-H···O22 1.70 Å,0.00
2,C1-P2-C4-O5 107°; C10-C11-Si12-C13 -173°; C16-C17-O18-H43 -165°; C17-C19-C20-C21 -72°; C19-C20-C21-O22 81°; hydrogen bond O18-H···O22 1.70 Å,4.48
3,C1-P2-C4-O5 62°; C10-C11-Si12-C13 56°; C16-C17-O18-H43 -169°; C17-C19-C20-C21 -45°; C19-C20-C21-O22 88°; hydrogen bond O18-H···O22 1.72 Å,10.97
4,C1-P2-C4-O5 34°; C10-C11-Si12-C13 68°; C16-C17-O18-H43 -1°; C17-C19-C20-C21 68°; C19-C20-C21-O22 65°,16.26
5,C1-P2-C4-O5 45°; C10-C11-Si12-C13 62°; C16-C17-O18-H43 -1°; C17-C19-C20-C21 90°; C19-C20-C21-O22 -58°,18.77

C=C[C@@H](C#N)S/C=C/Br:

conformer,shape,energy above the lowest (kJ/mol)
1,C1-C2-C3-C4 -9°; C2-C3-S6-C7 -66°; C3-S6-C7-C8 125°,0.00
2,C1-C2-C3-C4 -8°; C2-C3-S6-C7 175°; C3-S6-C7-C8 -128°,3.89
3,C1-C2-C3-C4 122°; C2-C3-S6-C7 -70°; C3-S6-C7-C8 127°,5.87
4,C1-C2-C3-C4 131°; C2-C3-S6-C7 -171°; C3-S6-C7-C8 -128°,6.26
5,C1-C2-C3-C4 127°; C2-C3-S6-C7 64°; C3-S6-C7-C8 -177°,12.41

C=C[C@@H](C#N)S/C=C\Br:

conformer,shape,energy above the lowest (kJ/mol)
1,C1-C2-C3-C4 -4°; C2-C3-S6-C7 -64°; C3-S6-C7-C8 179°,0.00
2,C1-C2-C3-C4 -6°; C2-C3-S6-C7 172°; C3-S6-C7-C8 -173°,4.52
3,C1-C2-C3-C4 120°; C2-C3-S6-C7 -72°; C3-S6-C7-C8 162°,7.54
4,C1-C2-C3-C4 121°; C2-C3-S6-C7 -72°; C3-S6-C7-C8 157°,7.55